Distorted molecules, computed positions (Å) and forces (eV/Å, ±0.009). Atoms in the order of the SMILES, hydrogens last

CN(C)c1ccc(O)o1

Energy above the relaxed shape: 1.36 eV

C1: at (-1.75, -0.97, 1.14); force (3.50, -2.47, -1.86)
N2: at (-0.26, -0.95, 0.55); force (-2.83, -0.92, 2.40)
C3: at (-0.01, -2.18, -0.23); force (0.39, 4.16, -1.21)
C4: at (0.10, 0.29, 0.09); force (-0.99, -0.05, -0.54)
C5: at (-0.55, 1.55, 0.00); force (0.41, -3.96, 0.72)
C6: at (0.43, 2.38, -0.48); force (3.14, 0.39, -1.09)
C7: at (1.58, 1.57, -0.67); force (0.26, 7.68, -2.07)
O8: at (2.77, 1.94, -1.27); force (-2.20, 0.29, -0.17)
O9: at (1.42, 0.37, -0.36); force (-2.03, -4.12, 1.77)
H10: at (-2.37, -0.89, 0.25); force (-0.49, 0.11, 0.41)
H11: at (-1.82, -2.00, 1.62); force (-0.16, 1.61, -0.64)
H12: at (-1.80, -0.18, 1.83); force (-0.41, 0.97, 0.84)
H13: at (-0.63, -2.15, -1.11); force (-0.39, -0.45, -0.62)
H14: at (-0.15, -3.00, 0.34); force (-0.59, -2.45, 1.77)
H15: at (1.01, -2.09, -0.52); force (0.89, -0.35, -0.48)
H16: at (-1.58, 1.68, 0.23); force (-0.25, 0.31, 0.07)
H17: at (0.30, 3.43, -0.71); force (0.42, 0.00, -0.05)
H18: at (3.46, 1.50, -0.81); force (1.32, -0.75, 0.75)

C=C[C@@H](C)N/C=C\[C@H]1CO1

Energy above the relaxed shape: 1.29 eV

C1: at (-0.18, -1.09, -3.06); force (2.33, 0.63, -10.61)
C2: at (0.62, -1.13, -2.12); force (2.72, -0.28, 6.43)
C3: at (0.00, -1.25, -0.76); force (0.45, -0.07, 0.75)
C4: at (0.40, -2.56, -0.11); force (-0.04, 0.06, 0.08)
N5: at (0.45, -0.16, 0.10); force (-0.02, -0.04, 0.08)
C6: at (0.13, 1.14, -0.26); force (0.00, 0.03, 0.00)
C7: at (0.01, 2.20, 0.55); force (0.00, -0.03, -0.03)
C8: at (0.12, 2.18, 2.02); force (0.01, 0.00, 0.03)
C9: at (-1.04, 1.92, 2.88); force (-0.02, -0.03, -0.04)
O10: at (-0.04, 0.91, 2.69); force (-0.01, 0.01, 0.00)
H11: at (0.41, -1.02, -4.22); force (-1.77, -0.20, 3.07)
H12: at (-1.16, -1.11, -3.25); force (-3.52, -0.10, 0.47)
H13: at (1.70, -1.09, -2.14); force (-0.19, 0.01, -0.32)
H14: at (-1.09, -1.24, -0.88); force (0.04, 0.00, 0.01)
H15: at (0.06, -3.40, -0.70); force (-0.01, -0.02, -0.01)
H16: at (-0.03, -2.64, 0.89); force (0.01, -0.03, 0.02)
H17: at (1.49, -2.61, -0.01); force (0.01, -0.01, 0.00)
H18: at (0.33, -0.33, 1.08); force (0.00, 0.03, 0.02)
H19: at (0.03, 1.29, -1.33); force (0.00, 0.01, 0.03)
H20: at (-0.15, 3.17, 0.10); force (0.00, 0.02, -0.01)
H21: at (0.91, 2.78, 2.46); force (-0.01, 0.00, -0.01)
H22: at (-1.08, 2.32, 3.88); force (0.00, 0.01, 0.03)
H23: at (-1.99, 1.71, 2.40); force (0.02, 0.00, 0.01)

C=NOC(=O)CC1CC1

Energy above the relaxed shape: 3.28 eV

C1: at (2.05, -1.17, 3.05); force (-1.96, 1.13, -3.06)
N2: at (1.23, -0.75, 2.10); force (2.78, -0.62, 2.56)
O3: at (2.09, 0.06, 1.11); force (3.58, -5.04, 9.51)
C4: at (1.32, 0.47, 0.31); force (-4.73, 3.40, -11.10)
O5: at (1.91, 0.95, -0.67); force (-1.38, 0.63, 0.44)
C6: at (-0.24, 0.26, 0.23); force (1.92, 1.98, -0.05)
C7: at (-0.83, 0.84, -1.04); force (-0.43, -2.74, -0.48)
C8: at (-0.97, -0.16, -2.31); force (-3.22, 12.01, -1.15)
C9: at (-2.16, 0.34, -1.50); force (-0.45, -3.86, 2.53)
H10: at (1.62, -1.78, 3.82); force (-0.21, -0.20, 0.33)
H11: at (3.08, -0.96, 2.95); force (0.69, 0.09, 0.33)
H12: at (-0.51, -0.72, 0.44); force (-0.20, -2.19, -0.30)
H13: at (-0.58, 0.70, 1.13); force (-0.81, 1.10, 0.78)
H14: at (-0.60, 1.86, -1.19); force (0.36, 0.82, -0.52)
H15: at (-1.01, 0.57, -3.26); force (0.98, -2.87, 1.78)
H16: at (-0.68, -1.05, -2.18); force (2.58, -6.91, 0.27)
H17: at (-2.66, -0.59, -0.79); force (1.07, 3.02, -1.95)
H18: at (-2.83, 0.99, -2.02); force (-0.57, 0.24, 0.07)

C=C[C@@H](F)S/C=C\CF

Energy above the relaxed shape: 1.01 eV

C1: at (0.78, -0.64, -2.73); force (-3.76, -6.03, 5.40)
C2: at (-0.40, -0.38, -2.08); force (1.63, 0.25, 0.47)
C3: at (-1.11, -1.27, -1.04); force (0.98, -0.60, -1.45)
F4: at (-0.44, -2.53, -1.03); force (-0.73, 1.16, 0.39)
S5: at (-1.33, -0.58, 0.65); force (0.47, -0.39, -1.17)
C6: at (0.36, -0.20, 0.95); force (0.72, -3.16, -2.42)
C7: at (0.74, 0.73, 1.77); force (2.47, 0.66, 0.34)
C8: at (-0.15, 1.64, 2.45); force (-0.74, 1.37, 1.01)
F9: at (0.41, 2.94, 2.44); force (-0.42, -0.59, -0.34)
H10: at (1.17, -1.73, -2.44); force (-0.42, 2.69, -1.22)
H11: at (1.25, -0.01, -3.33); force (2.13, 2.83, -2.80)
H12: at (-0.82, 0.62, -2.10); force (-0.25, 0.11, -0.30)
H13: at (-2.11, -1.45, -1.43); force (-0.05, -0.15, 0.37)
H14: at (1.12, -0.92, 0.40); force (-1.61, 1.57, 1.28)
H15: at (1.83, 0.81, 1.96); force (-0.80, 0.14, 0.00)
H16: at (-1.16, 1.65, 1.99); force (0.71, 0.23, 0.34)
H17: at (-0.20, 1.40, 3.51); force (-0.35, -0.11, 0.09)

C[C@@H](C=O)N=[N+]=[N-]

Energy above the relaxed shape: 0.95 eV

C1: at (-0.46, -0.50, 1.02); force (2.90, 1.95, 1.30)
C2: at (0.37, 0.25, 0.01); force (-0.71, -3.00, -3.26)
C3: at (1.59, -0.61, -0.57); force (-3.24, 0.73, 2.68)
O4: at (2.07, -1.39, 0.18); force (1.33, -0.78, -0.13)
N5: at (-0.45, 0.54, -1.24); force (1.71, -0.55, 0.70)
N6: at (-1.36, 1.33, -1.03); force (7.54, -6.00, -0.58)
N7: at (-2.22, 1.96, -0.99); force (-8.67, 6.71, 0.61)
H8: at (0.18, -0.80, 1.85); force (0.04, 0.11, 0.07)
H9: at (-1.22, 0.10, 1.40); force (-1.17, 0.92, 0.49)
H10: at (-0.83, -1.35, 0.64); force (-1.40, -2.93, -1.62)
H11: at (0.81, 1.10, 0.36); force (0.93, 2.71, 1.17)
H12: at (1.77, -0.48, -1.61); force (0.74, 0.12, -1.44)

COC(Cc1ccco1)OC

Energy above the relaxed shape: 7.71 eV

C1: at (0.05, -0.78, -1.88); force (3.35, -1.50, -4.33)
O2: at (-0.17, 0.46, -1.58); force (-2.76, 4.18, 6.25)
C3: at (0.59, 0.82, -0.26); force (-0.03, 4.79, -4.81)
C4: at (0.90, -0.11, 0.87); force (-2.77, -5.85, -1.50)
C5: at (-0.48, -0.65, 1.50); force (7.74, 13.37, -2.84)
C6: at (-1.04, -1.69, 1.64); force (-5.74, -11.37, 1.23)
C7: at (-2.39, -1.32, 2.31); force (1.78, -4.00, -0.69)
C8: at (-2.31, -0.01, 2.54); force (-1.90, 0.74, -0.75)
O9: at (-1.21, 0.49, 1.84); force (-0.56, -0.47, 2.22)
O10: at (1.76, 1.21, -0.95); force (3.26, -2.15, 2.94)
C11: at (2.13, 2.27, -1.84); force (-28.38, 1.90, 4.55)
H12: at (1.12, -0.74, -2.19); force (0.21, -1.64, 0.51)
H13: at (-0.41, -0.88, -2.81); force (-0.98, -0.58, -1.85)
H14: at (-0.26, -1.61, -1.37); force (-0.58, -1.58, 2.33)
H15: at (0.08, 1.79, 0.12); force (0.35, -1.79, -0.49)
H16: at (1.63, 0.26, 1.51); force (0.71, 1.07, 1.34)
H17: at (1.30, -1.17, 0.56); force (-0.16, 2.22, -0.22)
H18: at (-0.61, -2.74, 1.28); force (-1.38, 2.40, 1.12)
H19: at (-2.98, -2.27, 2.48); force (0.00, 2.20, 0.49)
H20: at (-3.11, 0.66, 3.00); force (1.73, -0.73, -0.91)
H21: at (2.92, 2.20, -1.99); force (22.16, -1.22, -3.89)
H22: at (1.58, 3.19, -1.31); force (2.12, -1.01, -1.50)
H23: at (1.41, 2.02, -2.73); force (1.84, 1.03, 0.83)

COC(=O)/C=C\C=C\C(F)(F)F

Energy above the relaxed shape: 5.88 eV

C1: at (-1.58, -2.58, -2.59); force (4.15, -6.75, 5.27)
O2: at (-1.64, -1.29, -2.06); force (-4.48, -3.30, -7.28)
C3: at (-0.85, -0.95, -1.21); force (5.12, 1.24, 7.93)
O4: at (-0.08, -1.66, -0.46); force (-2.36, 1.92, -3.19)
C5: at (-1.12, 0.49, -1.00); force (0.77, 4.15, -0.01)
C6: at (-0.40, 1.31, -0.05); force (-4.57, -3.50, -5.97)
C7: at (0.59, 0.87, 0.78); force (2.43, 3.39, 4.96)
C8: at (1.07, 1.89, 1.65); force (2.90, -13.35, -1.20)
C9: at (2.06, 1.49, 2.69); force (0.72, 0.62, -0.44)
F10: at (1.51, 1.79, 3.88); force (1.32, 1.00, -0.02)
F11: at (2.34, 0.18, 2.83); force (0.32, 1.20, -1.05)
F12: at (3.31, 2.21, 2.34); force (-2.69, -1.77, 1.83)
H13: at (-1.58, -3.34, -1.55); force (-1.01, 1.87, -2.22)
H14: at (-0.50, -3.13, -2.65); force (-1.54, 2.61, -0.85)
H15: at (-2.19, -3.18, -3.24); force (-1.13, 1.79, -0.59)
H16: at (-1.90, 1.14, -1.91); force (2.48, -2.35, 3.25)
H17: at (-0.77, 2.26, -0.20); force (0.25, 2.03, 0.74)
H18: at (0.86, -0.13, 1.01); force (0.09, -0.69, -0.59)
H19: at (0.81, 2.76, 1.58); force (-2.78, 9.87, -0.57)

C=C(C)C/N=C(\CB(O)O)OC

Energy above the relaxed shape: 0.36 eV

C1: at (-0.76, -1.57, -1.04); force (0.00, 0.03, 0.06)
C2: at (-0.84, -0.46, -1.77); force (-0.07, -0.09, 0.05)
C3: at (-0.79, -0.47, -3.27); force (-4.76, -3.09, 1.95)
C4: at (-0.97, 0.92, -1.17); force (-0.02, 0.00, 0.00)
N5: at (-1.05, 0.95, 0.28); force (0.04, 0.00, 0.02)
C6: at (0.03, 0.87, 0.95); force (-0.05, 0.00, -0.02)
C7: at (1.44, 0.73, 0.50); force (0.01, -0.02, 0.04)
B8: at (2.12, -0.63, 0.97); force (-0.01, 0.02, -0.01)
O9: at (1.81, -1.24, 2.15); force (-0.01, 0.00, 0.00)
O10: at (3.07, -1.18, 0.17); force (0.00, 0.00, 0.00)
O11: at (-0.04, 0.87, 2.31); force (0.01, 0.00, 0.01)
C12: at (-1.34, 1.01, 2.87); force (0.01, -0.03, -0.01)
H13: at (-0.67, -2.54, -1.52); force (-0.01, 0.00, -0.01)
H14: at (-0.81, -1.55, 0.04); force (0.01, 0.00, -0.02)
H15: at (-0.72, -1.48, -3.65); force (-0.09, -0.05, 0.03)
H16: at (-0.04, 0.03, -3.59); force (4.98, 3.28, -2.11)
H17: at (-1.69, 0.00, -3.68); force (-0.07, -0.08, 0.05)
H18: at (-0.14, 1.54, -1.55); force (0.01, 0.00, 0.00)
H19: at (-1.88, 1.37, -1.56); force (0.01, 0.00, 0.00)
H20: at (1.53, 0.82, -0.58); force (0.00, 0.00, -0.02)
H21: at (2.02, 1.54, 0.95); force (0.01, 0.00, 0.00)
H22: at (1.14, -0.72, 2.62); force (0.00, 0.00, 0.00)
H23: at (3.44, -1.98, 0.56); force (0.00, 0.00, 0.00)
H24: at (-1.79, 1.95, 2.56); force (-0.01, 0.02, 0.00)
H25: at (-1.99, 0.20, 2.54); force (0.01, 0.01, 0.01)
H26: at (-1.20, 0.98, 3.95); force (0.00, 0.01, 0.00)